## Isomers (calculated, isolated molecules, 298.15 K)

### C8H17NS2 (±2 kJ/mol)

| isomer | enthalpy above the lowest of these (kJ/mol) |
| --- | --- |
| CS[C@]1(S)CCC[C@H](CN)C1 | 0.0 |
| CS[C@H]1SCCC[C@H]1N(C)C | 66.6 |
| CN(C)CSSCC1CCC1 | 125.9 |

### C7H10O3 (±0.8 kJ/mol)

| isomer | enthalpy above the lowest of these (kJ/mol) |
| --- | --- |
| C=C[C@H]1C[C@H](CO)C(=O)O1 | 0.0 |
| C=C[C@H]1C[C@@H](CO)C(=O)O1 | 1.3 |

### C7H9NO3 (±2 kJ/mol)

| isomer | enthalpy above the lowest of these (kJ/mol) |
| --- | --- |
| CC(C)c1nc(C(=O)O)co1 | 0.0 |
| CC(C)c1coc(C(=O)O)n1 | 20.6 |
| CCc1oc(C(=O)O)cc1N | 34.4 |
| CCc1nc(OC(C)=O)co1 | 44.1 |
| CCc1nc(C(=O)OC)co1 | 51.0 |
| CCc1coc(OC(C)=O)n1 | 53.5 |
| COc1cc(O)nc(OC)c1 | 68.3 |
| CCc1coc(C(=O)OC)n1 | 71.8 |
| CC(C)c1cc(C(=O)O)no1 | 109.7 |
| COCc1cc(C(C)=O)on1 | 237.5 |
| OCCc1cc([C@H]2CO2)no1 | 307.0 |
| CCc1oc([N+](=O)[O-])cc1C | 350.4 |

### C10H16O (±0.9 kJ/mol)

| isomer | enthalpy above the lowest of these (kJ/mol) |
| --- | --- |
| C=CCC/C(O)=C/C1CCC1 | 0.0 |
| C=CCC/C(O)=C\C1CCC1 | 1.8 |

### C15H25ClNOPS2 (±1.3 kJ/mol)

| isomer | enthalpy above the lowest of these (kJ/mol) |
| --- | --- |
| CC(=O)N[C@H]1CS[C@H](SC[C@H]2C[C@H](/C=C/P(C)C)[C@@H]2Cl)C1 | 0.0 |
| CC(=O)N[C@H]1CS[C@H](SC[C@@H]2C[C@@H](/C=C\P(C)C)[C@@H]2Cl)C1 | 0.8 |
| CC(=O)N[C@H]1CS[C@H](SC[C@@H]2C[C@@H](/C=C\P(C)C)[C@H]2Cl)C1 | 6.9 |
| CC(=O)N[C@H]1CS[C@H](SC[C@H]2C[C@H](/C=C\P(C)C)[C@@H]2Cl)C1 | 13.2 |

### C8H10O2 (±0.8 kJ/mol)

| isomer | enthalpy above the lowest of these (kJ/mol) |
| --- | --- |
| C#C[C@H]1C[C@H](O)CCC1=O | 0.0 |
| C#C[C@H]1C[C@@H](O)CCC1=O | 4.3 |

### C7H11NO2S (±0.9 kJ/mol)

| isomer | enthalpy above the lowest of these (kJ/mol) |
| --- | --- |
| C=C/C=C(/C(=O)CN)[S@](C)=O | 0.0 |
| C=C/C=C(\C(=O)CN)[S@](C)=O | 1.6 |

### C4H6F2O2 (±0.8 kJ/mol)

| isomer | enthalpy above the lowest of these (kJ/mol) |
| --- | --- |
| CO[C@H]1O[C@H]1C(F)F | 0.0 |
| CO[C@H]1O[C@@H]1C(F)F | 2.2 |